Conformers (computed, isolated molecules, atoms numbered as in the SMILES, hydrogens last, machine-learned potential, ±0.4 kJ/mol)

C=Cc1cccc(/C=C/C(=O)O)c1

| conformer | shape | ΔE (kJ/mol) |
| --- | --- | --- |
| 1 | C1-C2-C3-C4 -180°; C6-C7-C8-C9 0°; C8-C9-C10-O11 1°; C9-C10-O12-H22 -180° | 0.00 |
| 2 | C1-C2-C3-C4 1°; C6-C7-C8-C9 0°; C8-C9-C10-O11 0°; C9-C10-O12-H22 -180° | 0.31 |
| 3 | C1-C2-C3-C4 -176°; C6-C7-C8-C9 174°; C8-C9-C10-O11 0°; C9-C10-O12-H22 -180° | 0.68 |
| 4 | C1-C2-C3-C4 0°; C6-C7-C8-C9 0°; C8-C9-C10-O11 180°; C9-C10-O12-H22 -180° | 1.86 |

C=Cc1cccc(/C=C\C(=O)O)c1

| conformer | shape | ΔE (kJ/mol) |
| --- | --- | --- |
| 1 | C1-C2-C3-C4 170°; C6-C7-C8-C9 -172°; C8-C9-C10-O11 -5°; C9-C10-O12-H22 180° | 0.00 |
| 2 | C1-C2-C3-C4 9°; C6-C7-C8-C9 -179°; C8-C9-C10-O11 -1°; C9-C10-O12-H22 180° | 1.35 |
| 3 | C1-C2-C3-C4 6°; C6-C7-C8-C9 0°; C8-C9-C10-O11 -2°; C9-C10-O12-H22 180° | 1.94 |
| 4 | C1-C2-C3-C4 -172°; C6-C7-C8-C9 3°; C8-C9-C10-O11 0°; C9-C10-O12-H22 -180° | 2.25 |
| 5 | C1-C2-C3-C4 168°; C6-C7-C8-C9 -25°; C8-C9-C10-O11 -2°; C9-C10-O12-H22 179° | 2.64 |

N[C@H](Cc1nn[nH]n1)[C@@H](/C=N/O)[C@H](S)OC(=O)c1cnoc1

| conformer | shape | ΔE (kJ/mol) |
| --- | --- | --- |
| 1 | H23-N1-C2-C3 -68°; N1-C2-C3-C4 180°; C2-C3-C4-N5 105°; N1-C2-C9-C10 -73°; C2-C9-C10-N11 -111° | 0.00 |
| 2 | H23-N1-C2-C3 74°; N1-C2-C3-C4 160°; C2-C3-C4-N5 -39°; N1-C2-C9-C10 -178°; C2-C9-C10-N11 -117° | 1.28 |
| 3 | H23-N1-C2-C3 -69°; N1-C2-C3-C4 176°; C2-C3-C4-N5 -76°; N1-C2-C9-C10 -50°; C2-C9-C10-N11 -112° | 1.54 |
| 4 | H23-N1-C2-C3 -68°; N1-C2-C3-C4 -66°; C2-C3-C4-N5 74°; N1-C2-C9-C10 -172°; C2-C9-C10-N11 18° | 1.72 |
| 5 | H23-N1-C2-C3 175°; N1-C2-C3-C4 -71°; C2-C3-C4-N5 64°; N1-C2-C9-C10 53°; C2-C9-C10-N11 -94° | 1.86 |